## Computed reaction enthalpies from bond strengths (isolated molecules, 298.15 K, bond dissociation enthalpies in kcal/mol, ±0.6 kcal/mol)

CC(=O)Oc1cccc(CO)c1 + ClCl → Cl + CC(=O)Oc1cc(CO)ccc1Cl: ΔH -27.8 kcal/mol
  broken: H-C in CC(=O)Oc1cccc(CO)c1 114.1, Cl-Cl in ClCl 57.8
  formed: H-Cl in Cl 103.0, C-Cl in CC(=O)Oc1cc(CO)ccc1Cl 96.7